# Calculated electron affinities of radicals (isolated molecules, 298.15 K, ±0.6 kcal/mol)

radical: anion | electron affinity (kcal/mol)
[CH2]C(=O)OCNc1cccc(OC(C)=O)c1: [CH2-]C(=O)OCNc1cccc(OC(C)=O)c1 | 48.5
CC(=O)OC[N]c1cccc(OC(C)=O)c1: CC(=O)OC[N-]c1cccc(OC(C)=O)c1 | 54.9
[CH2]C(=O)Oc1cccc(NCOC(C)=O)c1: [CH2-]C(=O)Oc1cccc(NCOC(C)=O)c1 | 53.1